# Conformers (calculated, isolated molecules, atoms numbered as in the SMILES, hydrogens last, from a machine-learned potential, ±0.4 kJ/mol)

## O=CCOc1cccc(S)c1

conformer,shape,energy above the lowest (kJ/mol)
1,O1-C2-C3-O4 166°; C2-C3-O4-C5 -71°; C3-O4-C5-C6 -1°; C8-C9-S10-H18 -179°,0.0
2,O1-C2-C3-O4 164°; C2-C3-O4-C5 -71°; C3-O4-C5-C6 -1°; C8-C9-S10-H18 -2°,0.0
3,O1-C2-C3-O4 -179°; C2-C3-O4-C5 -179°; C3-O4-C5-C6 -1°; C8-C9-S10-H18 179°,0.2
4,O1-C2-C3-O4 178°; C2-C3-O4-C5 179°; C3-O4-C5-C6 -180°; C8-C9-S10-H18 4°,0.4
5,O1-C2-C3-O4 -163°; C2-C3-O4-C5 71°; C3-O4-C5-C6 180°; C8-C9-S10-H18 169°,0.5

## CC(C)(C)N[C@H](CN)C(=O)O

conformer,shape,energy above the lowest (kJ/mol)
1,C1-C2-N5-C6 174°; C2-N5-C6-C7 -104°; N5-C6-C7-N8 -53°; C6-C7-N8-H25 -76°; N5-C6-C9-O10 171°; hydrogen bond O11-H···N5 1.84 Å,0.0
2,C1-C2-N5-C6 -170°; C2-N5-C6-C7 -150°; N5-C6-C7-N8 63°; C6-C7-N8-H25 -175°; N5-C6-C9-O10 22°,9.6
3,C1-C2-N5-C6 56°; C2-N5-C6-C7 -107°; N5-C6-C7-N8 165°; C6-C7-N8-H25 178°; N5-C6-C9-O10 174°; hydrogen bond N8-H···O10 2.19 Å; hydrogen bond O11-H···N5 1.84 Å,10.5
4,C1-C2-N5-C6 -59°; C2-N5-C6-C7 -120°; N5-C6-C7-N8 -62°; C6-C7-N8-H25 63°; N5-C6-C9-O10 -4°; hydrogen bond N5-H···O10 2.16 Å,10.8
5,C1-C2-N5-C6 -61°; C2-N5-C6-C7 -112°; N5-C6-C7-N8 -57°; C6-C7-N8-H25 -177°; N5-C6-C9-O10 -92°; hydrogen bond O11-H···N8 1.75 Å,12.0